Enthalpies of homolysis, computed (isolated molecules, 298.15 K, some bonds left out, from a machine-learned potential, ±0.019 eV)

**NC(=O)CC(=O)O**

bond  radicals formed                         enthalpy of homolysis (eV)
C-C   N[C]=O + [CH2]C(=O)O                    3.631
C-C   [CH2]C(N)=O + O=[C]O                    3.890
C-H   NC(=O)[CH]C(=O)O + [H] (hydrogen atom)  4.034
C-N   [NH2] (amino radical) + O=[C]CC(=O)O    4.424
C-O   NC(=O)C[C]=O + [OH] (hydroxyl radical)  4.780
O-H   NC(=O)CC([O])=O + [H] (hydrogen atom)   4.838
N-H   [NH]C(=O)CC(=O)O + [H] (hydrogen atom)  4.969

**ONC1CCCCCN1**

bond  radicals formed                          enthalpy of homolysis (eV)
N-O   [OH] (hydroxyl radical) + [NH]C1CCCCCN1  2.803
C-N   [NH]O + [CH]1CCCCCN1                     2.831
O-H   [O]NC1CCCCCN1 + [H] (hydrogen atom)      3.252
N-H   O[N]C1CCCCCN1 + [H] (hydrogen atom)      3.527
C-H   ON[C]1CCCCCN1 + [H] (hydrogen atom)      3.913
C-H   ONC1CCCC[CH]N1 + [H] (hydrogen atom)     3.970
N-H   ONC1CCCCC[N]1 + [H] (hydrogen atom)      4.158
C-H   ONC1[CH]CCCCN1 + [H] (hydrogen atom)     4.184
C-H   ONC1CCC[CH]CN1 + [H] (hydrogen atom)     4.194
C-H   ONC1C[CH]CCCN1 + [H] (hydrogen atom)     4.204
C-H   ONC1CC[CH]CCN1 + [H] (hydrogen atom)     4.244

**NCCCOO**

bond  radicals formed                    enthalpy of homolysis (eV)
O-O   NCCC[O] + [OH] (hydroxyl radical)  2.040
C-O   [CH2]CCN + [O]O                    3.212
C-C   [CH2]N + [CH2]COO                  3.758
O-H   NCCCO[O] + [H] (hydrogen atom)     3.819
C-N   [NH2] (amino radical) + [CH2]CCOO  3.870
C-H   N[CH]CCOO + [H] (hydrogen atom)    4.038
C-H   NC[CH]COO + [H] (hydrogen atom)    4.299
N-H   [NH]CCCOO + [H] (hydrogen atom)    4.332